**Bond dissociation enthalpies, calculated (gas phase, 298.15 K, machine-learned potential, ±0.5 kcal/mol)**

FC(F)(F)c1ccns1:

| bond | radicals formed | bond dissociation enthalpy (kcal/mol) |
| --- | --- | --- |
| C-C | F[C](F)F + [c]1ccns1 | 110.8 |
| C-H | FC(F)(F)c1c[c]ns1 + [H] (hydrogen atom) | 111.7 |
| C-F | [F] (fluorine atom) + F[C](F)c1ccns1 | 116.6 |
| C-H | FC(F)(F)c1[c]cns1 + [H] (hydrogen atom) | 117.7 |

CCC(=O)CCC(=O)SC:

| bond | radicals formed | bond dissociation enthalpy (kcal/mol) |
| --- | --- | --- |
| C-S | CCC(=O)CC[C]=O + C[S] | 75.8 |
| C-S | CCC(=O)CCC(=O)[S] + [CH3] (methyl radical) | 77.7 |
| C-C | [CH2]C(=O)CC + [CH2]C(=O)SC | 80.7 |
| C-C | [CH2]CC(=O)CC + CS[C]=O | 84.4 |
| C-C | [CH3] (methyl radical) + [CH2]C(=O)CCC(=O)SC | 85.0 |
| C-C | [CH2]C (ethyl radical) + CSC(=O)CC[C]=O | 85.2 |
| C-C | CC[C]=O + [CH2]CC(=O)SC | 85.5 |
| C-H | C[CH]C(=O)CCC(=O)SC + [H] (hydrogen atom) | 91.7 |
| C-H | CCC(=O)C[CH]C(=O)SC + [H] (hydrogen atom) | 93.8 |
| C-H | CCC(=O)[CH]CC(=O)SC + [H] (hydrogen atom) | 93.8 |
| C-H | [CH2]SC(=O)CCC(=O)CC + [H] (hydrogen atom) | 95.8 |
| C-H | [CH2]CC(=O)CCC(=O)SC + [H] (hydrogen atom) | 101.7 |

CC(C)(C)CNC(=O)C(N)F:

| bond | radicals formed | bond dissociation enthalpy (kcal/mol) |
| --- | --- | --- |
| C-C | C[C](C)C (tert-butyl radical) + [CH2]NC(=O)C(N)F | 81.7 |
| C-C | CC(C)(C)CN[C]=O + N[CH]F | 86.1 |
| C-C | [CH3] (methyl radical) + C[C](C)CNC(=O)C(N)F | 88.5 |
| C-N | CC(C)(C)CNC(=O)[CH]F + [NH2] (amino radical) | 88.5 |
| C-H | CC(C)(C)CNC(=O)[C](N)F + [H] (hydrogen atom) | 88.6 |
| C-H | CC(C)(C)[CH]NC(=O)C(N)F + [H] (hydrogen atom) | 94.5 |
| C-N | CC(C)(C)C[NH] + NC(F)[C]=O | 99.3 |
| C-N | [CH2]C(C)(C)C + [NH]C(=O)C(N)F | 99.5 |
| N-H | CC(C)(C)CNC(=O)C([NH])F + [H] (hydrogen atom) | 101.5 |
| C-H | [CH2]C(C)(C)CNC(=O)C(N)F + [H] (hydrogen atom) | 102.3 |
| C-F | CC(C)(C)CNC(=O)[CH]N + [F] (fluorine atom) | 103.9 |
| N-H | CC(C)(C)C[N]C(=O)C(N)F + [H] (hydrogen atom) | 109.2 |

CC(C)(C)[N+](=O)[O-]:

| bond | radicals formed | bond dissociation enthalpy (kcal/mol) |
| --- | --- | --- |
| C-N | C[C](C)C (tert-butyl radical) + O=[N+][O-] | 62.2 |
| C-C | [CH3] (methyl radical) + C[C](C)[N+](=O)[O-] | 84.3 |
| C-H | [CH2]C(C)(C)[N+](=O)[O-] + [H] (hydrogen atom) | 103.1 |

FC(F)(F)OC(c1ncns1)C1CCCCN1:

| bond | radicals formed | bond dissociation enthalpy (kcal/mol) |
| --- | --- | --- |
| C-C | FC(F)(F)O[CH]c1ncns1 + [CH]1CCCCN1 | 73.2 |
| C-O | [O]C(F)(F)F + [CH](c1ncns1)C1CCCCN1 | 85.3 |
| C-H | FC(F)(F)OC([C]1CCCCN1)c1ncns1 + [H] (hydrogen atom) | 90.2 |
| C-H | FC(F)(F)O[C](c1ncns1)C1CCCCN1 + [H] (hydrogen atom) | 91.4 |
| C-H | FC(F)(F)OC(c1ncns1)C1CCC[CH]N1 + [H] (hydrogen atom) | 93.1 |
| N-H | FC(F)(F)OC(c1ncns1)C1CCCC[N]1 + [H] (hydrogen atom) | 95.5 |
| C-H | FC(F)(F)OC(c1ncns1)C1C[CH]CCN1 + [H] (hydrogen atom) | 99.0 |
| C-H | FC(F)(F)OC(c1ncns1)C1CC[CH]CN1 + [H] (hydrogen atom) | 99.3 |
| C-H | FC(F)(F)OC(c1ncns1)C1[CH]CCCN1 + [H] (hydrogen atom) | 100.4 |
| C-O | F[C](F)F + [O]C(c1ncns1)C1CCCCN1 | 103.2 |
| C-C | FC(F)(F)O[CH]C1CCCCN1 + [c]1ncns1 | 103.9 |
| C-H | FC(F)(F)OC(c1n[c]ns1)C1CCCCN1 + [H] (hydrogen atom) | 113.8 |
| C-F | [F] (fluorine atom) + F[C](F)OC(c1ncns1)C1CCCCN1 | 126.2 |

CN1CCN(CO)CC1:

| bond | radicals formed | bond dissociation enthalpy (kcal/mol) |
| --- | --- | --- |
| C-N | [CH3] (methyl radical) + OCN1CC[N]CC1 | 81.1 |
| C-N | CN1CC[N]CC1 + [CH2]O | 82.7 |
| C-O | [CH2]N1CCN(C)CC1 + [OH] (hydroxyl radical) | 90.6 |
| C-H | CN1C[CH]N(CO)CC1 + [H] (hydrogen atom) | 92.7 |
| C-H | [CH2]N1CCN(CO)CC1 + [H] (hydrogen atom) | 93.0 |
| C-H | CN1[CH]CN(CO)CC1 + [H] (hydrogen atom) | 93.1 |
| C-H | CN1CCN([CH]O)CC1 + [H] (hydrogen atom) | 94.1 |
| O-H | CN1CCN(C[O])CC1 + [H] (hydrogen atom) | 105.1 |